**Computed tautomeric equilibria (isolated molecules, 298.15 K, from a machine-learned potential, ±1.5 kJ/mol)**

tautomer A: tautomer B; ΔH (A to B) (kJ/mol); ΔG (A to B) (kJ/mol)
OC(F)=Cc1ccccc1: O=C(F)Cc1ccccc1; -83; -85
OC(F)=Cc1cccs1: O=C(F)Cc1cccs1; -78; -80
C#CCC=C(N)O: C#CCCC(N)=O; -97; -102
C#CCCC(=N)O: C#CCCC(N)=O; -49; -56